Calculated reaction thermochemistry (isolated molecules, 298.15 K, ±0.6 to 1.2 kcal/mol)

reaction	type	heat of reaction (kcal/mol)	ΔG (kcal/mol)
O=C(Cc1ccc(Cl)cc1)C(O)[SiH3] + C (methane) → CC(=O)C(O)[SiH3] + Cc1ccc(Cl)cc1	exchange of groups with methane	2.2	-2.1
O=C(Cc1ccc(Cl)cc1)C(O)[SiH3] + O (water) → OC([SiH3])C(O)(O)Cc1ccc(Cl)cc1	hydration of the carbonyl group	-5.4	6.1
C=Cc1oc(C2CC2)cc1N(C)C + [H][H] (hydrogen) → C=Cc1oc(C(C)C)cc1N(C)C	opening of the three-membered ring with hydrogen	-37.6	-29.6
C=Cc1oc(C2CC2)cc1N(C)C + C=CC=C (1,3-butadiene) → CN(C)c1cc(C2CC2)oc1C1CC=CCC1	Diels-Alder reaction with 1,3-butadiene	-36.6	-22.0
CNc1cccc(C(C)(C)C)c1 + ClCl (chlorine) → CNc1cccc(C(C)(C)C)c1Cl + Cl (hydrogen chloride)	chlorination of the aromatic ring	-26.8	-25.9
CNc1cccc(C(C)(C)C)c1 + ClCl (chlorine) → CC(C)(C)c1cccc(NCCl)c1 + Cl (hydrogen chloride)	chlorination of a saturated carbon	-32.8	-32.1
Nc1ccc2nc(N)[nH]c2c1 + ClCl (chlorine) → Nc1cc(Cl)c2nc(N)[nH]c2c1 + Cl (hydrogen chloride)	chlorination of the aromatic ring	-28.7	-28.3
Nc1ccc2nc(N)[nH]c2c1 + ClCl (chlorine) → Nc1nc2cc(Cl)c(N)cc2[nH]1 + Cl (hydrogen chloride)	chlorination of the aromatic ring	-30.2	-29.5
NCc1cnc(C(=O)O)nc1 + C (methane) → CN (methylamine) + Cc1cnc(C(=O)O)nc1	exchange of groups with methane	3.9	1.5
NCc1cnc(C(=O)O)nc1 + CO (methanol) → COC(=O)c1ncc(CN)cn1 + O (water)	esterification with methanol	-2.4	-1.4
N#Cc1noc(N(COC2CCCCCCC2)OC(F)F)n1 + C (methane) → C#N (hydrogen cyanide) + Cc1noc(N(COC2CCCCCCC2)OC(F)F)n1	exchange of groups with methane	-2.8	-4.0
N#Cc1noc(N(COC2CCCCCCC2)OC(F)F)n1 + ClCl (chlorine) → N#Cc1noc(N(COC2CCCC(Cl)CCC2)OC(F)F)n1 + Cl (hydrogen chloride)	chlorination of a saturated carbon	-31.1	-30.7
O=C(Nc1ccccn1)c1cccc(O)c1 + C (methane) → Cc1cccc(O)c1 + O=CNc1ccccn1	exchange of groups with methane	8.2	4.9
O=C(Nc1ccccn1)c1cccc(O)c1 + ClCl (chlorine) → O=C(Nc1ncccc1Cl)c1cccc(O)c1 + Cl (hydrogen chloride)	chlorination of the aromatic ring	-23.3	-22.4
C=CC=CC(=C)c1ccc(OC)cc1 + Cl (hydrogen chloride) → C=C(C=CCCCl)c1ccc(OC)cc1	addition of hydrogen chloride to the C=C bond	-10.8	-0.2
C=CC=CC(=C)c1ccc(OC)cc1 + O (water) → C=CC=CC(C)(O)c1ccc(OC)cc1	addition of water to the C=C bond	-7.1	4.4
N#Cc1cccc(NC(=O)CC=O)c1 + [H][H] (hydrogen) → N#Cc1cccc(NC(=O)CCO)c1	hydrogenation of the C=O bond	-18.7	-9.8
N#Cc1cccc(NC(=O)CC=O)c1 + C#N (hydrogen cyanide) → N#Cc1cccc(NC(=O)CC(O)C#N)c1	addition of hydrogen cyanide to the carbonyl group	-13.5	-1.7
CC(C)(C)CNCC=O + ClCl (chlorine) → CC(C)(C)CNC(Cl)C=O + Cl (hydrogen chloride)	chlorination of a saturated carbon	-34.5	-34.0
CC(C)(C)CNCC=O + [H][H] (hydrogen) → CC(C)(C)CNCCO	hydrogenation of the C=O bond	-19.0	-10.0
O=P(O)(O)c1cccc(CCc2ccccc2)c1 + ClCl (chlorine) → O=P(O)(O)c1cc(CCc2ccccc2)ccc1Cl + Cl (hydrogen chloride)	chlorination of the aromatic ring	-27.7	-26.6
O=P(O)(O)c1cccc(CCc2ccccc2)c1 + O[N+](=O)[O-] (nitric acid) → O=[N+]([O-])c1ccccc1CCc1cccc(P(=O)(O)O)c1 + O (water)	nitration of the aromatic ring with nitric acid	-30.6	-27.7
CCc1ccccc1CN + ClCl (chlorine) → CCc1ccc(Cl)cc1CN + Cl (hydrogen chloride)	chlorination of the aromatic ring	-30.0	-29.4
CCc1ccccc1CN + ClCl (chlorine) → CCc1c(Cl)cccc1CN + Cl (hydrogen chloride)	chlorination of the aromatic ring	-29.9	-28.9